# Conformers (computed, isolated molecules, atoms numbered as in the SMILES, hydrogens last, ±0.4 kJ/mol)

## CC(=O)/C(C)=C\C(C)(C)C

conformer  shape                               energy above the lowest (kJ/mol)
1          C1-C2-C4-C5 48°; C4-C6-C7-C8 40°    0.0
2          C1-C2-C4-C5 73°; C4-C6-C7-C8 137°   1.8
3          C1-C2-C4-C5 91°; C4-C6-C7-C8 -134°  1.8

## CC(C)CNc1cccc(C#N)c1

conformer  shape                                                  energy above the lowest (kJ/mol)
1          C1-C2-C4-N5 62°; C2-C4-N5-C6 66°; C4-N5-C6-C7 -163°    0.0
2          C1-C2-C4-N5 62°; C2-C4-N5-C6 66°; C4-N5-C6-C7 20°      0.8
3          C1-C2-C4-N5 -64°; C2-C4-N5-C6 -177°; C4-N5-C6-C7 164°  1.0
4          C1-C2-C4-N5 64°; C2-C4-N5-C6 88°; C4-N5-C6-C7 -13°     2.2
5          C1-C2-C4-N5 172°; C2-C4-N5-C6 174°; C4-N5-C6-C7 16°    2.6

## Nc1ccc(C(=O)CCC(=O)CF)cc1

conformer  shape                                                                                        energy above the lowest (kJ/mol)
1          H16-N1-C2-C3 24°; C4-C5-C6-O7 -1°; C5-C6-C8-C9 -179°; C6-C8-C9-C10 -64°; C8-C9-C10-O11 -33°  0.0
2          H16-N1-C2-C3 -25°; C4-C5-C6-O7 1°; C5-C6-C8-C9 180°; C6-C8-C9-C10 65°; C8-C9-C10-O11 29°     0.1
3          H16-N1-C2-C3 24°; C4-C5-C6-O7 -177°; C5-C6-C8-C9 179°; C6-C8-C9-C10 66°; C8-C9-C10-O11 41°   4.1
4          H16-N1-C2-C3 24°; C4-C5-C6-O7 179°; C5-C6-C8-C9 180°; C6-C8-C9-C10 -65°; C8-C9-C10-O11 -42°  4.5
5          H16-N1-C2-C3 -159°; C4-C5-C6-O7 179°; C5-C6-C8-C9 179°; C6-C8-C9-C10 180°; C8-C9-C10-O11 0°  5.0

## NC(=O)COC(=O)[C@@H](O)C(=O)O

conformer  shape                                                                                                                                                                                    energy above the lowest (kJ/mol)
1          H13-N1-C2-O3 0°; N1-C2-C4-O5 6°; C2-C4-O5-C6 -116°; C4-O5-C6-O7 -9°; O5-C6-C8-O9 165°; hydrogen bond N1-H···O11 2.05 Å; hydrogen bond O9-H···O7 2.05 Å; hydrogen bond O12-H···O9 1.91 Å  0.0
2          H13-N1-C2-O3 -4°; N1-C2-C4-O5 -3°; C2-C4-O5-C6 -85°; C4-O5-C6-O7 -2°; O5-C6-C8-O9 175°; hydrogen bond N1-H···O11 2.03 Å; hydrogen bond O9-H···O7 2.06 Å                                  10.1
3          H13-N1-C2-O3 179°; N1-C2-C4-O5 1°; C2-C4-O5-C6 -178°; C4-O5-C6-O7 0°; O5-C6-C8-O9 6°; hydrogen bond O9-H···O11 2.00 Å; hydrogen bond O12-H···O7 1.85 Å                                   12.9
4          H13-N1-C2-O3 -178°; N1-C2-C4-O5 1°; C2-C4-O5-C6 88°; C4-O5-C6-O7 12°; O5-C6-C8-O9 70°; hydrogen bond O9-H···O11 2.06 Å                                                                   16.8